Bonds broken and formed (computed, isolated molecules, 298.15 K, bond dissociation enthalpies in kJ/mol, from a machine-learned potential, ±3 kJ/mol)

COC(=O)c1cccc(C(=O)NC[N+](=O)[O-])c1 + hydrogen, [H][H] -> O=C(NC[N+](=O)[O-])c1ccccc1 + methyl formate, COC=O
Broken: C-C in COC(=O)c1cccc(C(=O)NC[N+](=O)[O-])c1 453.1, H-H in hydrogen, [H][H] 435.4
Formed: C-H in O=C(NC[N+](=O)[O-])c1ccccc1 473.3, C-H in methyl formate, COC=O 415.9
ΔH = 888.5 - 889.2 = -0.7 kJ/mol